Geometry, calculated (gas phase, Å, at the energy minimum)

**C=C/C=C(/Cc1ccccc1)C(=O)OC(C)=O, C14H14O3**

31
C14H14O3
C -0.9950 -1.0975 0.4784
C -2.0437 -2.4369 -1.7460
O 3.3565 -1.8899 -0.6755
H -0.6849 4.4975 2.7147
H -2.0696 0.6088 -0.2568
C 1.3616 0.7439 0.1991
H 2.1006 -1.6106 -2.8673
H 0.5739 5.4803 1.7849
C -1.2074 -3.1042 -0.8576
C -0.0236 2.1118 1.7252
C -2.3572 -1.0999 -1.5230
C -0.6862 -2.4362 0.2459
O 1.7339 1.5694 -0.5906
C 1.7881 -0.8471 -2.1634
C 0.1318 4.5204 2.0049
H -0.9545 -4.1416 -1.0260
O 1.9033 -0.5108 0.2683
C -0.4037 -0.3569 1.6571
H -3.0056 -0.5735 -2.2094
H -0.8195 2.1343 2.4639
H 0.2906 -1.0171 2.1773
C -1.8340 -0.4356 -0.4190
C 0.3055 0.9020 1.2296
H -2.4465 -2.9532 -2.6058
C 0.5735 3.3986 1.4201
H 2.0762 0.1360 -2.5247
H 1.3799 3.4339 0.7036
C 2.4621 -1.1247 -0.8550
H -1.1910 -0.0857 2.3623
H -0.0208 -2.9532 0.9252
H 0.7055 -0.8622 -2.0404

Rotational constants (GHz): 0.636, 0.371, 0.280

**C=C/C=C(\Cc1ccccc1)C(=O)OC(C)=O, C14H14O3**

31
C14H14O3
C 2.7263 3.8655 -1.1309
H 0.6486 -2.8675 0.1911
C -1.9891 -1.5689 -1.7214
H 2.4451 0.0331 -0.0821
H 2.0524 4.5133 -1.6753
H 0.4850 1.1594 1.6213
H -3.7147 -1.7036 -0.5281
H 3.1020 1.9614 -0.3450
H 0.4824 2.6745 -1.8722
C -0.6054 0.4039 -1.6809
H -0.8579 0.4218 3.5553
C -0.8636 -1.6443 2.9684
H -1.4605 -1.9670 3.8095
H 3.6603 4.2866 -0.7908
C 1.4755 -0.3374 -0.4108
C 1.1548 2.0125 -1.3380
H -3.3956 -0.0729 -1.1674
C 0.3311 -2.1496 0.9363
H -2.4254 -0.6846 0.1719
H -0.6963 -3.6106 2.1231
O -1.4686 1.1833 -1.9807
C -2.9484 -0.9667 -0.7415
C -0.5255 -0.3023 2.8248
C 0.2367 0.1116 1.7380
C 0.7420 0.7434 -1.1563
C 0.6752 -0.8081 0.7846
C 2.4076 2.5862 -0.8906
O -0.7432 -0.9502 -1.8202
H 1.6584 -1.1833 -1.0732
C -0.4327 -2.5672 2.0217
O -2.1567 -2.5723 -2.3406

Rotational constants (GHz): 0.584, 0.391, 0.276

**CC(=O)C[C@@H](O)C#N, C5H7NO2**

15
C5H7NO2
H 1.2414 -2.0392 1.0744
C 0.5727 0.5383 -0.0468
H 2.0537 -1.7457 -0.4549
C -1.4367 1.2948 1.1571
H 0.7121 -2.9228 -0.3747
C 1.0887 -1.9754 -0.0038
C -0.5689 1.5523 -0.0170
H -0.1507 2.5493 0.1157
H 1.1466 0.5785 0.8806
N -2.0807 1.0871 2.0944
H -1.6218 0.6844 -1.3501
O -1.0132 -1.1117 -0.7108
O -1.2986 1.5847 -1.2130
C 0.1029 -0.8815 -0.2921
H 1.2526 0.8069 -0.8590

Rotational constants (GHz): 3.110, 1.494, 1.309